Conformers of C[Si](C)(C)c1cccc(/C=N/c2nnon2)n1, computed (isolated molecules, atoms numbered as in the SMILES, hydrogens last, machine-learned potential, ±0.1 kcal/mol)

conformer,shape,energy above the lowest (kcal/mol)
1,C1-Si2-C5-C6 -120°; C8-C9-C10-N11 0°; C10-N11-C12-N13 2°,0.00
2,C1-Si2-C5-C6 174°; C8-C9-C10-N11 0°; C10-N11-C12-N13 1°,0.89
3,C1-Si2-C5-C6 -1°; C8-C9-C10-N11 1°; C10-N11-C12-N13 -148°,0.89
4,C1-Si2-C5-C6 166°; C8-C9-C10-N11 1°; C10-N11-C12-N13 -148°,1.72